# Computed heats of reaction (isolated molecules, 298.15 K, ±0.4 to 1.1 kcal/mol)

| reaction | type | ΔH (kcal/mol) | Gibbs energy of reaction (kcal/mol) |
| --- | --- | --- | --- |
| CS(=O)(=O)c1ccon1 + ClCl ⇌ CS(=O)(=O)c1nocc1Cl + Cl | chlorination of the aromatic ring | -21.9 | -21.3 |
| CS(=O)(=O)c1ccon1 + O[N+](=O)[O-] ⇌ CS(=O)(=O)c1cc([N+](=O)[O-])on1 + O | nitration of the aromatic ring with nitric acid | -18.2 | -17.0 |
| CS(=O)(=O)c1ccon1 + O[N+](=O)[O-] ⇌ CS(=O)(=O)c1nocc1[N+](=O)[O-] + O | nitration of the aromatic ring with nitric acid | -18.2 | -16.5 |
| CS(=O)(=O)c1ccon1 + ClCl ⇌ CS(=O)(=O)c1cc(Cl)on1 + Cl | chlorination of the aromatic ring | -25.1 | -24.6 |
| COc1cccc(OCC(C)=O)c1 + C#N ⇌ COc1cccc(OCC(C)(O)C#N)c1 | addition of hydrogen cyanide to the carbonyl group | -12.3 | -0.8 |
| COc1cccc(OCC(C)=O)c1 + CN ⇌ CN=C(C)COc1cccc(OC)c1 + O | imine formation with methylamine | -1.4 | -0.5 |
| COc1cccc(OCC(C)=O)c1 + ClCl ⇌ COc1cccc(OCC(C)=O)c1Cl + Cl | chlorination of the aromatic ring | -25.5 | -25.0 |
| COc1cccc(OCC(C)=O)c1 + O[N+](=O)[O-] ⇌ COc1ccc([N+](=O)[O-])c(OCC(C)=O)c1 + O | nitration of the aromatic ring with nitric acid | -25.7 | -24.5 |
| CC(=N)c1ccncc1 + O[N+](=O)[O-] ⇌ CC(=N)c1ccncc1[N+](=O)[O-] + O | nitration of the aromatic ring with nitric acid | -23.4 | -22.2 |
| CC(=N)c1ccncc1 + ClCl ⇌ CC(=N)c1ccncc1Cl + Cl | chlorination of the aromatic ring | -25.7 | -25.6 |
| CC(=N)c1ccncc1 + ClCl ⇌ N=C(CCl)c1ccncc1 + Cl | chlorination of a saturated carbon | -26.1 | -25.4 |
| CC(=N)c1ccncc1 + ClCl ⇌ CC(=N)c1ccnc(Cl)c1 + Cl | chlorination of the aromatic ring | -30.8 | -30.3 |
| C#CNC(c1nnoc1C(O)(F)F)S(C)(=O)=O + C ⇌ C#CNCS(C)(=O)=O + Cc1nnoc1C(O)(F)F | exchange of groups with methane | 3.5 | -0.9 |
| C#CNC(c1nnoc1C(O)(F)F)S(C)(=O)=O + ClCl ⇌ C#CNC(Cl)(c1nnoc1C(O)(F)F)S(C)(=O)=O + Cl | chlorination of a saturated carbon | -22.3 | -21.2 |
| C#CNC(c1nnoc1C(O)(F)F)S(C)(=O)=O + [H][H] ⇌ C=CNC(c1nnoc1C(O)(F)F)S(C)(=O)=O | hydrogenation of the C#C bond to C=C | -49.3 | -40.2 |
| C#CNC(c1nnoc1C(O)(F)F)S(C)(=O)=O + ClCl ⇌ C#CNC(c1nnoc1C(O)(F)F)S(=O)(=O)CCl + Cl | chlorination of a saturated carbon | -20.0 | -19.1 |
| C=NCCCO + ClCl ⇌ C=NCC(Cl)CO + Cl | chlorination of a saturated carbon | -30.1 | -30.0 |
| C=NCCCO + [H][H] ⇌ CNCCCO | hydrogenation of the C=N bond | -23.9 | -15.2 |
| C=NCCCO + C ⇌ C=NC + CCCO | exchange of groups with methane | 6.6 | 4.0 |
| C=NCCCO ⇌ C=NCCC=O + [H][H] | loss of hydrogen from the alcohol | 18.5 | 9.4 |
| CCc1ccc2nc(N(C)C)[nH]c2c1 + ClCl ⇌ CC(Cl)c1ccc2nc(N(C)C)[nH]c2c1 + Cl | chlorination of a saturated carbon | -31.1 | -30.2 |
| CCc1ccc2nc(N(C)C)[nH]c2c1 + ClCl ⇌ CN(C)c1nc2ccc(CCCl)cc2[nH]1 + Cl | chlorination of a saturated carbon | -29.5 | -28.9 |
| CCc1ccc2nc(N(C)C)[nH]c2c1 + O[N+](=O)[O-] ⇌ CCc1cc([N+](=O)[O-])c2nc(N(C)C)[nH]c2c1 + O | nitration of the aromatic ring with nitric acid | -28.1 | -26.8 |
| CCc1ccc2nc(N(C)C)[nH]c2c1 + ClCl ⇌ CCc1cc2[nH]c(N(C)C)nc2cc1Cl + Cl | chlorination of the aromatic ring | -29.9 | -29.1 |
| CN(C(=O)C1CCS1)c1ccc2cnccc2c1 + ClCl ⇌ CN(C(=O)C1(Cl)CCS1)c1ccc2cnccc2c1 + Cl | chlorination of a saturated carbon | -27.4 | -25.4 |
| CN(C(=O)C1CCS1)c1ccc2cnccc2c1 + ClCl ⇌ CN(C(=O)C1CCS1)c1ccc2cnccc2c1Cl + Cl | chlorination of the aromatic ring | -29.2 | -28.1 |
| CN(C(=O)C1CCS1)c1ccc2cnccc2c1 + ClCl ⇌ O=C(C1CCS1)N(CCl)c1ccc2cnccc2c1 + Cl | chlorination of a saturated carbon | -30.2 | -28.7 |
| CN(C(=O)C1CCS1)c1ccc2cnccc2c1 + O[N+](=O)[O-] ⇌ CN(C(=O)C1CCS1)c1ccc2cnc([N+](=O)[O-])cc2c1 + O | nitration of the aromatic ring with nitric acid | -28.0 | -25.3 |